## Enthalpies of isomers (calculated, isolated molecules, 298.15 K)

### C16H24N2OS2 (±0.3 kcal/mol)

| isomer | enthalpy above the lowest of these (kcal/mol) |
| --- | --- |
| C[C@H](CS[C@]12CCCN[C@@H]1CSCC2)Oc1cccnc1 | 0.1 |
| C[C@H](CS[C@]12CCCN[C@H]1CSCC2)Oc1cccnc1 | 0.0 |
| C[C@H](CS[C@@]12CCCN[C@@H]1CSCC2)Oc1cccnc1 | 5.1 |
| C[C@H](CS[C@@]12CCCN[C@H]1CSCC2)Oc1cccnc1 | 6.4 |

### C8H16N2S (±0.2 kcal/mol)

| isomer | enthalpy above the lowest of these (kcal/mol) |
| --- | --- |
| C=C[C@H](N/C=C\SC)N(C)C | 0.0 |
| C=C[C@H](N/C=C/SC)N(C)C | 3.3 |

### C9H16O2 (±0.2 kcal/mol)

| isomer | enthalpy above the lowest of these (kcal/mol) |
| --- | --- |
| CC[C@@H]1CC[C@H](C(=O)O)CC1 | 1.7 |
| CC[C@@H]1CC[C@@H](C(=O)O)CC1 | 0.0 |

### C11H13NO2 (±0.6 kcal/mol)

| isomer | enthalpy above the lowest of these (kcal/mol) |
| --- | --- |
| NC(=O)[C@H]1CO[C@@H](c2ccccc2)C1 | 1.3 |
| NC(=O)[C@H]1C[C@H](c2ccccc2)CO1 | 0.0 |
| C=C(C)[C@H](Nc1ccccc1)C(=O)O | 8.5 |
| O=C(O)[C@H](NC1CC1)c1ccccc1 | 21.3 |
| C=CC[C@H](Nc1ccccc1)C(=O)O | 11.2 |

### C2H4BrCl (±0.2 kcal/mol)

| isomer | enthalpy above the lowest of these (kcal/mol) |
| --- | --- |
| C[C@H](Cl)Br | 0.8 |
| ClCCBr | 0.0 |

### C9H14N2 (±0.2 kcal/mol)

| isomer | enthalpy above the lowest of these (kcal/mol) |
| --- | --- |
| N#C[C@H]1CCC[C@H](C2CC2)N1 | 0.0 |
| N#C[C@H]1CCC[C@@H](C2CC2)N1 | 1.4 |

### C4H4F2N4O (±0.2 kcal/mol)

| isomer | enthalpy above the lowest of these (kcal/mol) |
| --- | --- |
| O/N=C\n1cc(C(F)F)nn1 | 0.0 |
| O/N=C/n1cc(C(F)F)nn1 | 0.2 |

### C7H9F3O (±0.2 kcal/mol)

| isomer | enthalpy above the lowest of these (kcal/mol) |
| --- | --- |
| CO[C@H]1C[C@@H]1/C=C/C(F)(F)F | 0.9 |
| CO[C@H]1C[C@H]1/C=C\C(F)(F)F | 2.6 |
| CO[C@H]1C[C@@H]1/C=C\C(F)(F)F | 1.9 |
| CO[C@H]1C[C@H]1/C=C/C(F)(F)F | 0.0 |